Computed proton affinities (isolated molecules, 298.15 K, ±0.02 eV)

**N#CCC(O)CC(N)=O**

ion formed: atom; proton affinity (eV)
N#CCC(O)CC(N)=[OH+]: O; 9.129
[NH+]#CCC(O)CC(N)=O: N; 8.457

**N#CCC(O)CC1CC1**

[NH+]#CCC(O)CC1CC1: N; 8.428
N#CCC([OH2+])CC1CC1: O; 8.227

**N#CCC(O)CCO**

N#CCC(O)CC[OH2+]: O; 8.665
N#CCC([OH2+])CCO: O; 8.600
[NH+]#CCC(O)CCO: N; 8.507

**N#CCC(O)CCl**

[NH+]#CCC(O)CCl: N; 8.273
N#CCC([OH2+])CCl: O; 7.712